Calculated electron affinities of radicals (isolated molecules, 298.15 K, from a machine-learned potential, ±0.6 kcal/mol)

radical: anion; electron affinity (kcal/mol)
CCc1cccc([N]C(=O)CC(C)(C)C)c1: CCc1cccc([N-]C(=O)CC(C)(C)C)c1; 62.8
CCc1cccc(NC(=O)[CH]C(C)(C)C)c1: CCc1cccc(NC(=O)[CH-]C(C)(C)C)c1; 43.6
CCc1cccc([N]C(=O)CC(F)(F)F)c1: CCc1cccc([N-]C(=O)CC(F)(F)F)c1; 70.2
CCc1cccc(NC(=O)[CH]C(F)(F)F)c1: CCc1cccc(NC(=O)[CH-]C(F)(F)F)c1; 63.5
CCc1cccc([N]C(=O)CF)c1: CCc1cccc([N-]C(=O)CF)c1; 67.5
CCc1cccc(NC(=O)[CH]F)c1: CCc1cccc(NC(=O)[CH-]F)c1; 41.4
CCc1cccc([N]C(=O)CN)c1: CCc1cccc([N-]C(=O)CN)c1; 64.0
CCc1cccc(NC(=O)[CH]N)c1: CCc1cccc(NC(=O)[CH-]N)c1; 29.0
CCc1cccc([N]C(=O)CNC(C)=O)c1: CCc1cccc([N-]C(=O)CNC(C)=O)c1; 71.7
CCc1cccc(NC(=O)[CH]NC(C)=O)c1: CCc1cccc(NC(=O)[CH-]NC(C)=O)c1; 41.2
CCc1cccc(NC(=O)C[N]C(C)=O)c1: CCc1cccc(NC(=O)C[N-]C(C)=O)c1; 80.1
[CH2]C(=O)NCC(=O)Nc1cccc(CC)c1: [CH2-]C(=O)NCC(=O)Nc1cccc(CC)c1; 52.9
CCc1cccc([N]C(=O)COC(C)=O)c1: CCc1cccc([N-]C(=O)COC(C)=O)c1; 66.3
CCc1cccc(NC(=O)[CH]OC(C)=O)c1: CCc1cccc(NC(=O)[CH-]OC(C)=O)c1; 43.9
[CH2]C(=O)OCC(=O)Nc1cccc(CC)c1: [CH2-]C(=O)OCC(=O)Nc1cccc(CC)c1; 59.9
CCc1cccc([N]C(=O)COC)c1: CCc1cccc([N-]C(=O)COC)c1; 64.9
CCc1cccc(NC(=O)[CH]OC)c1: CCc1cccc(NC(=O)[CH-]OC)c1; 33.7
CCc1cccc([N]C(=O)CS(C)(=O)=O)c1: CCc1cccc([N-]C(=O)CS(C)(=O)=O)c1; 76.0
CCc1cccc(NC(=O)[CH]S(C)(=O)=O)c1: CCc1cccc(NC(=O)[CH-]S(C)(=O)=O)c1; 75.5
[CH2]S(=O)(=O)CC(=O)Nc1cccc(CC)c1: [CH2-]S(=O)(=O)CC(=O)Nc1cccc(CC)c1; 65.4